## Computed electron affinities of radicals (isolated molecules, 298.15 K, ±2 kJ/mol)

radical,anion,electron affinity (kJ/mol)
CC(=O)[CH]Oc1cccc(-c2ccccc2)c1,CC(=O)[CH-]Oc1cccc(-c2ccccc2)c1,189.7
CC(=O)[CH]Oc1cccc(Br)c1,CC(=O)[CH-]Oc1cccc(Br)c1,197.5
[CH2]C(=O)COc1cccc(-c2ccccc2)c1,[CH2-]C(=O)COc1cccc(-c2ccccc2)c1,221.8
[CH2]C(=O)COc1cccc(Br)c1,[CH2-]C(=O)COc1cccc(Br)c1,225.7